Computed bonds broken and formed (isolated molecules, 298.15 K, bond dissociation enthalpies in kcal/mol, ±0.5 kcal/mol)

C=CC(C=O)P(C)C + [H][H] → CPC + C=CCC=O; broken P-C in C=CC(C=O)P(C)C 53.9, H-H in [H][H] 104.1; formed P-H in CPC 80.1, C-H in C=CCC=O 79.7; ΔH 158.0 - 159.8 = -1.8 kcal/mol